Molecules in contact (computed, gas phase, best geometry found, against the relaxed molecules far apart, from a machine-learned potential, ±0.1 kcal/mol)

pair	binding energy (kcal/mol)
ClCC1=CC1 with Cl (hydrogen chloride)	3.4
CCC(=O)Cl with FC(F)F (fluoroform)	3.9
c1ccoc1 (furan) with Oc1ccccc1 (phenol)	5.0
CS(=O)(=O)C[SiH3] with CBr (bromomethane)	6.2
C=CC[C@@H](N)[SiH3] with c1cc[nH]c1 (pyrrole)	7.7
C#CCN=C=S with O=c1cccc[nH]1 (2-pyridone)	9.5
C=NCCO with CNC (dimethylamine)	9.6
OC=O with C=CC=O (acrolein)	10.6

12
ClCC1=CC1 and Cl, binding energy 3.4 kcal/mol
Cl -1.11 1.85 -0.95
C -0.22 1.51 0.57
C 0.15 0.09 0.63
C 1.05 -0.83 0.69
C -0.38 -1.31 0.63
H 0.66 2.15 0.57
H -0.89 1.79 1.37
H 2.08 -1.13 0.73
H -0.85 -1.71 1.52
H -0.75 -1.73 -0.31
Cl 0.40 -0.81 -3.08
H -0.12 0.12 -2.37

15
CCC(=O)Cl and FC(F)F, binding energy 3.9 kcal/mol
C 1.45 0.60 -0.99
C 1.47 0.41 0.51
C 0.78 -0.85 0.93
O 0.25 -1.65 0.24
Cl 0.80 -1.08 2.70
H 0.43 0.64 -1.37
H 1.96 -0.22 -1.49
H 1.95 1.53 -1.26
H 2.48 0.38 0.92
H 0.96 1.23 1.03
F -3.78 -0.15 0.04
C -2.49 -0.26 -0.24
F -2.30 0.13 -1.50
F -1.81 0.57 0.56
H -2.14 -1.28 -0.10

22
c1ccoc1 and Oc1ccccc1, binding energy 5.0 kcal/mol
C 1.17 -3.88 -1.45
C 0.42 -3.39 -2.58
C -0.05 -2.18 -2.22
O 0.34 -1.87 -0.95
C 1.09 -2.93 -0.50
H 1.69 -4.82 -1.37
H 0.26 -3.88 -3.52
H -0.66 -1.44 -2.71
H 1.47 -2.84 0.50
O -0.77 -0.37 1.25
C -0.59 0.98 1.20
C 0.05 1.60 0.13
C 0.20 2.98 0.13
C -0.28 3.75 1.19
C -0.91 3.11 2.25
C -1.07 1.74 2.26
H -0.44 -0.77 0.44
H 0.42 1.01 -0.69
H 0.69 3.46 -0.71
H -0.16 4.82 1.18
H -1.29 3.70 3.08
H -1.56 1.23 3.08